Bond strengths, computed (gas phase, 298.15 K, some bonds left out, machine-learned potential, ±0.02 eV):

NC(=O)CNc1cccc(-c2ccccc2)c1:

bond	radicals formed	bond dissociation enthalpy (eV)
C-C	NC(=O)CNc1c[c]ccc1 + phenyl radical ([c]1ccccc1)	5.126
N-H	[NH]C(=O)CNc1cccc(-c2ccccc2)c1 + hydrogen atom ([H])	4.955
C-H	NC(=O)CNc1cc[c]c(-c2ccccc2)c1 + hydrogen atom ([H])	4.920
C-H	NC(=O)CNc1[c]ccc(-c2ccccc2)c1 + hydrogen atom ([H])	4.918
C-H	NC(=O)CNc1cccc(-c2cc[c]cc2)c1 + hydrogen atom ([H])	4.897
C-H	NC(=O)CNc1[c]c(-c2ccccc2)ccc1 + hydrogen atom ([H])	4.884
C-H	NC(=O)CNc1c[c]cc(-c2ccccc2)c1 + hydrogen atom ([H])	4.880
C-H	NC(=O)CNc1cccc(-c2c[c]ccc2)c1 + hydrogen atom ([H])	4.879
C-H	NC(=O)CNc1cccc(-c2[c]cccc2)c1 + hydrogen atom ([H])	4.875
C-N	amino radical ([NH2]) + O=[C]CNc1cccc(-c2ccccc2)c1	4.422
C-N	[NH]CC(N)=O + [c]1cccc(-c2ccccc2)c1	4.354
N-H	NC(=O)C[N]c1cccc(-c2ccccc2)c1 + hydrogen atom ([H])	3.800
C-H	NC(=O)[CH]Nc1cccc(-c2ccccc2)c1 + hydrogen atom ([H])	3.510
C-C	N[C]=O + [CH2]Nc1cccc(-c2ccccc2)c1	3.482
C-N	[CH2]C(N)=O + [NH]c1cccc(-c2ccccc2)c1	3.121

CC(=O)ONCC(C)(C)C:

bond	radicals formed	bond dissociation enthalpy (eV)
C-H	[CH2]C(C)(C)CNOC(C)=O + hydrogen atom ([H])	4.414
C-H	[CH2]C(=O)ONCC(C)(C)C + hydrogen atom ([H])	4.275
C-H	CC(=O)ON[CH]C(C)(C)C + hydrogen atom ([H])	4.158
C-C	methyl radical ([CH3]) + CC(C)(C)CNO[C]=O	4.090
N-H	CC(=O)O[N]CC(C)(C)C + hydrogen atom ([H])	3.784
C-C	C[C](C)CNOC(C)=O + methyl radical ([CH3])	3.741
C-C	[CH2]NOC(C)=O + tert-butyl radical (C[C](C)C)	3.593
C-N	CC(=O)O[NH] + [CH2]C(C)(C)C	3.273
C-O	acetyl radical (C[C]=O) + CC(C)(C)CN[O]	2.962
N-O	CC([O])=O + CC(C)(C)C[NH]	2.411

CC(=O)Nc1nnoc1NCc1ncnc2ccccc12:

bond	radicals formed	bond dissociation enthalpy (eV)
C-N	CC([NH])=O + [c]1nnoc1NCc1ncnc2ccccc12	5.173
C-H	CC(=O)Nc1nnoc1NCc1ncnc2[c]cccc12 + hydrogen atom ([H])	5.001
C-H	CC(=O)Nc1nnoc1NCc1ncnc2cc[c]cc12 + hydrogen atom ([H])	4.915
C-H	CC(=O)Nc1nnoc1NCc1ncnc2c[c]ccc12 + hydrogen atom ([H])	4.895
C-H	CC(=O)Nc1nnoc1NCc1ncnc2ccc[c]c12 + hydrogen atom ([H])	4.875
C-H	CC(=O)Nc1nnoc1NCc1n[c]nc2ccccc12 + hydrogen atom ([H])	4.725
C-H	[CH2]C(=O)Nc1nnoc1NCc1ncnc2ccccc12 + hydrogen atom ([H])	4.247
C-C	methyl radical ([CH3]) + O=[C]Nc1nnoc1NCc1ncnc2ccccc12	3.936
C-C	[CH2]Nc1onnc1NC(C)=O + [c]1ncnc2ccccc12	3.879
N-H	CC(=O)Nc1nnoc1[N]Cc1ncnc2ccccc12 + hydrogen atom ([H])	3.734
C-H	CC(=O)Nc1nnoc1N[CH]c1ncnc2ccccc12 + hydrogen atom ([H])	3.321
C-N	CC(=O)Nc1nnoc1[NH] + [CH2]c1ncnc2ccccc12	2.535

NC(=O)CC1CCCCC1:

bond	radicals formed	bond dissociation enthalpy (eV)
N-H	[NH]C(=O)CC1CCCCC1 + hydrogen atom ([H])	4.853
C-H	NC(=O)CC1[CH]CCCC1 + hydrogen atom ([H])	4.302
C-H	NC(=O)CC1C[CH]CCC1 + hydrogen atom ([H])	4.298
C-H	NC(=O)CC1CC[CH]CC1 + hydrogen atom ([H])	4.294
C-N	amino radical ([NH2]) + O=[C]CC1CCCCC1	4.268
C-H	NC(=O)C[C]1CCCCC1 + hydrogen atom ([H])	4.238
C-H	NC(=O)[CH]C1CCCCC1 + hydrogen atom ([H])	4.098
C-C	N[C]=O + [CH2]C1CCCCC1	3.803
C-C	[CH2]C(N)=O + [CH]1CCCCC1	3.736